# Computed conformers of C#C[C@H]1OC[C@H](OCC)[C@]2([C@H](C)c3ccco3)CCC[C@@H]12 (gas phase, atoms numbered as in the SMILES, hydrogens last, ±0.4 kJ/mol)

| conformer | shape | relative energy (kJ/mol) |
| --- | --- | --- |
| 1 | C5-C6-O7-C8 65°; C6-O7-C8-C9 168°; C6-C10-C11-C12 -46°; C10-C11-C13-C14 -105°; C2 on C3 axial; O7 on C6 axial; C11 on C10 axial; C18 on C10 equatorial; C20 on C21 equatorial | 0.00 |
| 2 | C5-C6-O7-C8 54°; C6-O7-C8-C9 59°; C6-C10-C11-C12 -46°; C10-C11-C13-C14 -105°; C2 on C3 axial; O7 on C6 axial; C11 on C10 axial; C18 on C10 equatorial; C20 on C21 equatorial | 5.69 |
| 3 | C5-C6-O7-C8 80°; C6-O7-C8-C9 180°; C6-C10-C11-C12 -50°; C10-C11-C13-C14 80°; C2 on C3 axial; O7 on C6 axial; C11 on C10 axial; C18 on C10 equatorial; C20 on C21 equatorial | 6.66 |